**Reaction enthalpies from bond strengths, computed (isolated molecules, 298.15 K, bond dissociation enthalpies in kcal/mol, from a machine-learned potential, ±0.7 kcal/mol)**

COc1ccc2cc(-c3ccccc3)oc2c1 + O (water) -> CO (methanol) + Oc1ccc2cc(-c3ccccc3)oc2c1: ΔH 4.7 kcal/mol
  broken: C-O in COc1ccc2cc(-c3ccccc3)oc2c1 60.1, O-H in O (water) 118.6
  formed: C-O in CO (methanol) 91.8, O-H in Oc1ccc2cc(-c3ccccc3)oc2c1 82.2